Computed heats of reaction (gas phase, 298.15 K, ±0.03 eV)

{"reaction": "CC(C)C(N)C(=O)OCBr + chlorine, ClCl -> CC(C)C(N)C(=O)OC(Cl)Br + hydrogen chloride, Cl", "type": "chlorination of a saturated carbon", "delta_h_ev": -1.058, "gibbs_energy_of_reaction_ev": -1.036}